**Calculated geometry and vibrations (isolated molecules, Å, at the energy minimum)**

**C#C[C@]1(Cl)CC[C@H](C)[C@H]1N, C8H12ClN**

Vibrational wavenumbers, cm⁻¹: 66, 111, 119, 164, 212, 240, 276, 290, 312, 356, 385, 466, 482, 501, 589, 617, 628, 651, 666, 776, 848, 879, 909, 941, 988, 1024, 1043, 1093, 1116, 1133, 1155, 1194, 1204, 1250, 1264, 1301, 1329, 1341, 1356, 1379, 1411, 1430, 1488, 1502, 1507, 1511, 1666, 2173, 3019, 3029, 3048, 3056, 3067, 3103, 3111, 3122, 3132, 3462, 3492, 3579
Zero-point energy: 487.8 kJ/mol
Entropy at 298.15 K (vibrations below 60 cm^-1 counted as 60): 419.8 J/(mol K)
Rotational constants (GHz): 1.595, 0.907, 0.856

22
C#C[C@]1(Cl)CC[C@H](C)[C@H]1N
C 1.2656 -0.0621 -3.3844
C 1.0264 0.2499 -2.2449
C 0.6960 0.5678 -0.8681
Cl 0.5392 2.3671 -0.7224
C 1.6968 0.0739 0.1717
C 0.9215 0.1112 1.5011
C -0.5798 0.0902 1.1346
C -1.3854 -0.9727 1.8607
C -0.6206 -0.0911 -0.3857
N -1.8626 0.3429 -0.9700
H 1.4933 -0.3248 -4.3877
H 1.9580 -0.9507 -0.0982
H 2.6095 0.6640 0.1720
H 1.1677 1.0111 2.0610
H 1.1872 -0.7422 2.1240
H -1.0148 1.0684 1.3510
H -0.9504 -1.9606 1.6976
H -2.4123 -0.9868 1.4984
H -1.4008 -0.7864 2.9343
H -0.4939 -1.1545 -0.6161
H -1.8836 0.1389 -1.9609
H -1.9571 1.3465 -0.8678

**C#C[C@]1(Cl)CC[C@H](C)[C@@H]1N, C8H12ClN**

Vibrational wavenumbers, cm⁻¹: 84, 117, 132, 191, 198, 260, 282, 303, 318, 340, 394, 448, 475, 531, 555, 640, 652, 664, 714, 791, 835, 881, 898, 929, 974, 1006, 1037, 1070, 1094, 1128, 1147, 1214, 1226, 1238, 1267, 1317, 1324, 1341, 1349, 1381, 1409, 1435, 1494, 1505, 1507, 1517, 1668, 2169, 3037, 3050, 3056, 3064, 3067, 3108, 3112, 3129, 3133, 3460, 3495, 3581
Zero-point energy: 488.9 kJ/mol
Entropy at 298.15 K (vibrations below 60 cm^-1 counted as 60): 414.3 J/(mol K)
Rotational constants (GHz): 1.562, 0.929, 0.918

22
C#C[C@]1(Cl)CC[C@H](C)[C@@H]1N
C 2.1378 -1.6757 0.6573
C 1.0535 -1.5082 0.1576
C -0.2573 -1.2618 -0.4283
Cl -1.1441 -2.8257 -0.4968
C -0.1626 -0.5954 -1.7971
C 0.1968 0.8489 -1.4350
C -0.5040 1.1448 -0.0858
C 0.4337 1.8092 0.9124
C -1.0725 -0.2204 0.3825
N -1.1374 -0.3827 1.8126
H 3.0958 -1.8391 1.0853
H 0.5578 -1.0817 -2.4497
H -1.1473 -0.6520 -2.2619
H 1.2768 0.9333 -1.3071
H -0.0947 1.5463 -2.2179
H -1.3508 1.8128 -0.2449
H 1.3030 1.1823 1.1143
H 0.7949 2.7533 0.5045
H -0.0743 2.0147 1.8524
H -2.0898 -0.3147 -0.0013
H -1.6087 -1.2493 2.0390
H -0.2065 -0.4389 2.2077

**C#C[C@]1(Cl)CC[C@@H](C)[C@@H]1N, C8H12ClN**

Vibrational wavenumbers, cm⁻¹: 58, 104, 130, 169, 194, 238, 265, 291, 302, 363, 394, 421, 472, 480, 576, 646, 655, 664, 721, 779, 853, 896, 905, 927, 976, 1001, 1037, 1092, 1099, 1135, 1153, 1196, 1214, 1253, 1260, 1312, 1331, 1335, 1352, 1380, 1411, 1435, 1493, 1502, 1509, 1512, 1665, 2169, 3029, 3031, 3045, 3063, 3071, 3103, 3110, 3123, 3135, 3460, 3488, 3577
Zero-point energy: 487.8 kJ/mol
Entropy at 298.15 K (vibrations below 60 cm^-1 counted as 60): 421.6 J/(mol K)
Rotational constants (GHz): 1.540, 0.891, 0.865

22
C#C[C@]1(Cl)CC[C@@H](C)[C@@H]1N
C -2.4834 0.0397 -1.8569
C -1.9687 -0.0490 -0.7705
C -1.2817 -0.1538 0.5105
Cl -2.3474 -1.0302 1.6617
C -0.8506 1.2097 1.0467
C 0.4100 1.5363 0.2228
C 0.9536 0.1840 -0.3012
C 2.4318 -0.0383 -0.0370
C 0.0751 -0.8826 0.3600
N 0.0973 -2.1411 -0.3396
H -2.9588 0.1238 -2.8027
H -1.6386 1.9537 0.9637
H -0.6057 1.0855 2.1011
H 0.1669 2.1985 -0.6058
H 1.1502 2.0450 0.8393
H 0.7740 0.1217 -1.3776
H 3.0391 0.6938 -0.5690
H 2.6459 0.0586 1.0290
H 2.7320 -1.0348 -0.3570
H 0.4282 -1.0543 1.3810
H -0.3197 -2.0343 -1.2572
H -0.4496 -2.8317 0.1587